Electron affinities of radicals, calculated (isolated molecules, 298.15 K, ±0.5 kcal/mol)

radical: anion; electron affinity (kcal/mol)
- COC1CCC([N]O)C1: COC1CCC([N-]O)C1; 10.5
- COC1CCC(N[O])C1: COC1CCC(N[O-])C1; 12.3
- COC1CCCC[N]N1: COC1CCCC[N-]N1; 14.5
- COC1CCCCN[N]1: COC1CCCCN[N-]1; 21.1
- COC1CCC[N]1: COC1CCC[N-]1; 27.5
- COC1CCCC1([NH])N: COC1CCCC1([NH-])N; 27.6
- COC1CCC(F)C[N]1: COC1CCC(F)C[N-]1; 34.0
- COC1CCC1([S])NO: COC1CCC1([S-])NO; 59.7